Isomers (computed, isolated molecules, 298.15 K)

C15H29N3O (±3 kJ/mol)

| isomer | enthalpy above the lowest of these (kJ/mol) |
| --- | --- |
| CCO[C@@H]1CCC[C@@H]2NCC[C@]3(N(C)C)NCC[C@@]213 | 45.3 |
| C1CC[C@@H](OCN2CC[C@@H]3CCNC[C@H]3CC2)NC1 | 17.3 |
| OC[C@@]12CCCC[C@]1(NC[C@H]1CCNC1)CCCN2 | 0.0 |

C5H8ClN (±1.4 kJ/mol)

| isomer | enthalpy above the lowest of these (kJ/mol) |
| --- | --- |
| NCCC#CCCl | 179.9 |
| C#CC[C@@H](Cl)CN | 168.0 |
| ClC/N=C/C1CC1 | 143.4 |
| C=CC/N=C/CCl | 128.7 |
| C=CC/C=N/CCl | 127.6 |
| C=C/C(CCl)=N\C | 119.5 |
| C=C(C)C/N=C\Cl | 101.2 |
| C=CC/C(Cl)=N/C | 96.8 |
| N#CCCCCCl | 12.5 |
| C[C@@H](C#N)CCCl | 9.0 |
| C[C@@H](CCl)CC#N | 5.6 |
| C[C@@H](Cl)CCC#N | 0.0 |

C12H19N5O (±1.2 kJ/mol)

| isomer | enthalpy above the lowest of these (kJ/mol) |
| --- | --- |
| OCc1c[nH]nc1/N=N/[C@@]12CCCNC[C@H]1CC2 | 2.4 |
| OCc1c[nH]nc1/N=N/[C@@]12CCCNC[C@@H]1CC2 | 0.0 |

C12H14F3NO2 (±1.2 kJ/mol)

| isomer | enthalpy above the lowest of these (kJ/mol) |
| --- | --- |
| CO/C(Cc1ccc(C(F)(F)F)cc1)=N\CCO | 14.4 |
| CO/C(Cc1ccc(C(F)(F)F)cc1)=N/CCO | 0.0 |

C13H17N3O (±3 kJ/mol)

| isomer | enthalpy above the lowest of these (kJ/mol) |
| --- | --- |
| Cc1ncc(N(C)C)c2cc(CCO)cnc12 | 177.6 |
| CC(=O)Nc1nc2ccc(C(C)(C)C)cc2[nH]1 | 0.0 |

C7H16N2O (±1.9 kJ/mol)

| isomer | enthalpy above the lowest of these (kJ/mol) |
| --- | --- |
| CN(C)C1CCN(O)CC1 | 263.0 |
| CON1CCC(CN)CC1 | 251.5 |
| CN(C)N1CCC(O)CC1 | 212.6 |
| COC1CCN(CN)CC1 | 143.7 |
| CO[C@@H]1CCC[C@@H](CN)N1 | 110.9 |
| CN(C)[C@@H]1CCC[C@H](O)N1 | 107.9 |
| NCC1CCN(CO)CC1 | 103.1 |
| NC[C@@H]1CCC[C@H](CO)N1 | 79.3 |
| CC(C)(C)COC(=N)CN | 77.6 |
| CC(=O)NCNCC(C)C | 35.5 |
| CC(C)(C)CNCC(N)=O | 13.6 |
| CCCNC(=O)NCCC | 0.0 |